# Computed reaction enthalpies from bond strengths (gas phase, 298.15 K, bond dissociation enthalpies in kJ/mol, ±2 kJ/mol)

CCC(C)CCC#N + N (ammonia) -> CCC(CN)CCC#N + [H][H] (hydrogen): ΔH 80.5 kJ/mol
  broken: C-H in CCC(C)CCC#N 423.1, N-H in N (ammonia) 448.6
  formed: C-N in CCC(CN)CCC#N 355.8, H-H in [H][H] (hydrogen) 435.4